# Calculated geometry and vibrations (gas phase, Å, at the energy minimum)

## Sc1cnnc2c1CCCNCO2, C8H11N3OS

24
Sc1cnnc2c1CCCNCO2
O 0.79 -1.93 -0.13
N -0.80 -1.74 -1.74
H 2.04 0.11 0.25
C -1.32 0.30 -2.67
N 0.33 -1.22 2.15
C 0.16 -2.20 1.15
C 0.07 -1.13 -0.96
H -0.68 0.43 2.94
C 0.55 1.19 1.38
C 0.31 0.25 -0.94
H 1.29 -1.15 2.47
H -0.90 -2.35 0.96
S -0.24 2.74 -1.92
H -0.08 2.07 1.24
C 1.26 0.84 0.06
C -0.42 0.99 -1.85
H -1.92 0.82 -3.41
N -1.51 -1.01 -2.61
C -0.31 0.08 1.98
H 1.73 1.73 -0.34
H -1.19 -0.08 1.35
H 0.62 -3.13 1.47
H -1.09 2.92 -2.94
H 1.32 1.48 2.11

Harmonic vibrations (cm^-1): 66, 96, 116, 180, 210, 232, 242, 267, 314, 367, 384, 402, 483, 497, 534, 543, 604, 619, 667, 675, 767, 806, 826, 865, 884, 910, 932, 950, 966, 1020, 1052, 1076, 1105, 1145, 1186, 1201, 1215, 1246, 1266, 1285, 1316, 1337, 1365, 1371, 1394, 1404, 1425, 1455, 1486, 1496, 1500, 1511, 1523, 1577, 1594, 2713, 3028, 3037, 3055, 3069, 3071, 3084, 3115, 3156, 3178, 3573
Zero-point energy: 5.209 eV
Entropy at 298.15 K (vibrations below 60 cm^-1 counted as 60): 436.5 J/(mol K)
Rotational constants (GHz): 1.080, 0.647, 0.452

## Sc1ncc2ccccc2n1, C8H6N2S

17
Sc1ncc2ccccc2n1
H 2.82 2.46 -2.02
N 0.84 -0.42 -2.38
C -0.35 -0.67 -0.31
C 1.40 0.69 -1.82
C -1.53 -0.89 1.77
H -1.75 -2.25 0.13
C -0.01 -1.07 -1.63
C -1.26 -1.36 0.51
C 0.01 0.96 1.46
N 1.18 1.18 -0.62
C -0.88 0.27 2.24
S 2.52 1.50 -2.90
H -2.22 -1.41 2.41
H -1.10 0.63 3.24
H -0.47 -1.96 -2.05
H 0.51 1.85 1.81
C 0.29 0.50 0.16

Harmonic vibrations (cm^-1): 90, 167, 210, 272, 344, 379, 406, 419, 469, 523, 534, 609, 673, 706, 769, 794, 807, 867, 883, 941, 963, 966, 989, 1007, 1033, 1127, 1154, 1195, 1243, 1281, 1324, 1353, 1408, 1425, 1482, 1527, 1599, 1625, 1667, 2719, 3153, 3180, 3191, 3207, 3215
Zero-point energy: 3.341 eV
Entropy at 298.15 K (vibrations below 60 cm^-1 counted as 60): 377.2 J/(mol K)
Rotational constants (GHz): 2.831, 0.625, 0.512

## Sc1nnc(C#C[C@@H]2C[C@@H]3C[C@@H]4CCC[C@@]43S2)s1, C13H14N2S3

32
Sc1nnc(C#C[C@@H]2C[C@@H]3C[C@@H]4CCC[C@@]43S2)s1
C 1.64 -0.42 0.51
S -4.53 -2.54 -1.64
H 2.03 1.57 3.24
H 3.60 -1.38 0.63
H -2.21 1.58 1.10
H -0.01 1.40 -0.96
H 2.76 2.12 0.29
N -3.47 -2.68 -3.96
H 1.35 -0.23 -0.52
H 3.64 0.24 -0.05
C -3.14 -1.58 -2.06
H 4.35 0.70 2.21
C 2.16 2.35 1.17
H 3.29 -0.54 2.87
H 2.38 3.36 1.51
H -0.85 2.82 -0.34
S -5.59 -4.34 -3.83
C -2.07 0.05 -0.31
S -0.64 0.01 2.05
C -4.45 -3.16 -3.24
C -1.45 0.96 0.63
H 1.26 -1.41 0.76
C 3.16 -0.38 0.71
H -5.01 -4.40 -5.03
C -2.55 -0.69 -1.13
C 3.37 0.23 2.10
H 0.19 2.48 1.87
N -2.72 -1.77 -3.28
C 2.22 1.20 2.24
C 0.67 1.99 1.02
C 0.99 0.58 1.50
C -0.38 1.88 -0.06

Harmonic vibrations (cm^-1): 2, 13, 33, 51, 97, 107, 135, 200, 210, 223, 244, 253, 287, 297, 317, 390, 408, 420, 444, 465, 475, 523, 531, 555, 572, 594, 613, 626, 645, 675, 732, 760, 777, 805, 882, 891, 900, 919, 929, 943, 960, 992, 1005, 1008, 1056, 1067, 1076, 1083, 1095, 1130, 1132, 1163, 1174, 1203, 1220, 1229, 1235, 1243, 1246, 1279, 1284, 1303, 1320, 1331, 1339, 1341, 1362, 1410, 1446, 1484, 1486, 1491, 1499, 1507, 1526, 2293, 2702, 3022, 3042, 3057, 3066, 3073, 3080, 3085, 3092, 3100, 3110, 3117, 3128, 3146
Zero-point energy: 6.681 eV
Entropy at 298.15 K (vibrations below 60 cm^-1 counted as 60): 550.4 J/(mol K)
Rotational constants (GHz): 0.945, 0.109, 0.106

## Sc1nnc[nH]1, C2H3N3S

9
Sc1nnc[nH]1
N 1.45 -0.25 -0.88
N 0.04 0.76 0.47
C 1.28 0.79 -0.12
H 1.99 1.58 0.04
H -0.36 1.43 1.10
N 0.30 -1.02 -0.80
H -2.05 -2.00 -0.29
C -0.52 -0.39 0.01
S -2.12 -0.90 0.47

Harmonic vibrations (cm^-1): 144, 236, 278, 492, 498, 666, 695, 829, 911, 956, 1010, 1022, 1106, 1216, 1331, 1428, 1512, 1537, 2718, 3281, 3674
Zero-point energy: 1.583 eV
Entropy at 298.15 K (vibrations below 60 cm^-1 counted as 60): 314.8 J/(mol K)
Rotational constants (GHz): 9.646, 2.181, 1.779

## Sc1nncnc1CCCc1ccccc1, C12H13N3S

29
Sc1nncnc1CCCc1ccccc1
C -0.37 2.60 -1.13
C -0.85 2.40 0.16
C 1.94 0.74 2.02
S 2.19 -1.24 -1.84
H -1.10 -1.41 1.97
C -0.47 1.57 -2.06
H 0.29 -2.43 -0.54
H 0.08 3.54 -1.41
H 3.06 -0.33 -2.30
C -1.50 0.14 -0.39
C -2.04 -1.21 0.02
C -1.03 0.35 -1.69
N 2.71 1.28 1.08
H 0.76 -2.96 1.07
H -1.57 -2.92 1.22
C 0.30 -2.14 0.51
H 1.95 1.23 2.98
H -0.10 1.71 -3.06
N 2.76 0.67 -0.10
N 1.16 -0.34 1.89
C 2.03 -0.42 -0.29
C -1.41 1.19 0.53
H -1.77 1.04 1.54
H -2.17 -1.83 -0.87
C -1.14 -1.94 1.02
C 1.17 -0.93 0.71
H -1.10 -0.45 -2.41
H -0.78 3.20 0.89
H -3.02 -1.08 0.48

Harmonic vibrations (cm^-1): 17, 39, 56, 74, 90, 136, 202, 230, 254, 280, 297, 353, 370, 409, 412, 431, 464, 493, 542, 567, 607, 628, 698, 710, 755, 773, 791, 857, 858, 869, 893, 921, 934, 955, 983, 986, 1004, 1019, 1036, 1043, 1050, 1069, 1099, 1125, 1172, 1179, 1182, 1199, 1230, 1235, 1272, 1291, 1305, 1330, 1355, 1375, 1382, 1391, 1439, 1475, 1486, 1493, 1498, 1533, 1550, 1572, 1632, 1654, 2703, 3033, 3039, 3053, 3077, 3086, 3104, 3167, 3172, 3187, 3194, 3207, 3208
Zero-point energy: 6.251 eV
Entropy at 298.15 K (vibrations below 60 cm^-1 counted as 60): 497.5 J/(mol K)
Rotational constants (GHz): 0.594, 0.498, 0.463